Conformers, computed (gas phase, atoms numbered as in the SMILES, hydrogens last, machine-learned potential, ±0.4 kJ/mol)

CN(C[C@@H]1CO1)C(=O)C[N+](=O)[O-]:

conformer: shape | relative energy (kJ/mol)
1: C1-N2-C3-C4 82°; N2-C3-C4-C5 24°; C1-N2-C7-O8 -176°; N2-C7-C9-N10 -63°; C7-C9-N10-O11 148° | 0.0
2: C1-N2-C3-C4 81°; N2-C3-C4-C5 27°; C1-N2-C7-O8 -174°; N2-C7-C9-N10 -170°; C7-C9-N10-O11 -98° | 5.4
3: C1-N2-C3-C4 89°; N2-C3-C4-C5 29°; C1-N2-C7-O8 178°; N2-C7-C9-N10 176°; C7-C9-N10-O11 -88° | 5.7
4: C1-N2-C3-C4 -76°; N2-C3-C4-C5 144°; C1-N2-C7-O8 168°; N2-C7-C9-N10 180°; C7-C9-N10-O11 -88° | 6.0
5: C1-N2-C3-C4 -82°; N2-C3-C4-C5 142°; C1-N2-C7-O8 171°; N2-C7-C9-N10 -87°; C7-C9-N10-O11 70° | 8.4

CN(C[C@@H]1CO1)C(=O)Cc1ccc(F)cc1:

1: C1-N2-C3-C4 83°; N2-C3-C4-C5 28°; C1-N2-C7-O8 -176°; N2-C7-C9-C10 82°; C7-C9-C10-C11 -134° | 0.0
2: C1-N2-C3-C4 71°; N2-C3-C4-C5 -97°; C1-N2-C7-O8 2°; N2-C7-C9-C10 77°; C7-C9-C10-C11 -129° | 2.0
3: C1-N2-C3-C4 90°; N2-C3-C4-C5 156°; C1-N2-C7-O8 0°; N2-C7-C9-C10 -80°; C7-C9-C10-C11 139° | 2.8
4: C1-N2-C3-C4 81°; N2-C3-C4-C5 -94°; C1-N2-C7-O8 -167°; N2-C7-C9-C10 -78°; C7-C9-C10-C11 134° | 5.2
5: C1-N2-C3-C4 90°; N2-C3-C4-C5 28°; C1-N2-C7-O8 179°; N2-C7-C9-C10 173°; C7-C9-C10-C11 85° | 6.3

CN(CC=O)C(=O)CC#N:

1: C1-N2-C3-C4 77°; N2-C3-C4-O5 -2°; C1-N2-C6-O7 -166°; N2-C6-C8-C9 63° | 0.0
2: C1-N2-C3-C4 -85°; N2-C3-C4-O5 -11°; C1-N2-C6-O7 -8°; N2-C6-C8-C9 60° | 3.8
3: C1-N2-C3-C4 78°; N2-C3-C4-O5 -2°; C1-N2-C6-O7 -168°; N2-C6-C8-C9 -68° | 3.9
4: C1-N2-C3-C4 76°; N2-C3-C4-O5 -3°; C1-N2-C6-O7 -166°; N2-C6-C8-C9 176° | 7.2
5: C1-N2-C3-C4 80°; N2-C3-C4-O5 -144°; C1-N2-C6-O7 -173°; N2-C6-C8-C9 -66° | 7.4

CN(CC=O)C(=O)CC1CC1:

1: C1-N2-C3-C4 79°; N2-C3-C4-O5 -4°; C1-N2-C6-O7 -167°; N2-C6-C8-C9 -93°; C6-C8-C9-C10 -46° | 0.0
2: C1-N2-C3-C4 77°; N2-C3-C4-O5 -4°; C1-N2-C6-O7 -167°; N2-C6-C8-C9 -83°; C6-C8-C9-C10 -75° | 0.2
3: C1-N2-C3-C4 76°; N2-C3-C4-O5 -1°; C1-N2-C6-O7 -168°; N2-C6-C8-C9 -178°; C6-C8-C9-C10 158° | 0.2
4: C1-N2-C3-C4 76°; N2-C3-C4-O5 -1°; C1-N2-C6-O7 -172°; N2-C6-C8-C9 87°; C6-C8-C9-C10 43° | 2.5
5: C1-N2-C3-C4 -82°; N2-C3-C4-O5 140°; C1-N2-C6-O7 172°; N2-C6-C8-C9 -171°; C6-C8-C9-C10 88° | 6.0

CN(CC=O)C(=O)CCCl:

1: C1-N2-C3-C4 76°; N2-C3-C4-O5 -1°; C1-N2-C6-O7 -167°; N2-C6-C8-C9 178°; C6-C8-C9-Cl10 -179° | 0.0
2: C1-N2-C3-C4 77°; N2-C3-C4-O5 -3°; C1-N2-C6-O7 -164°; N2-C6-C8-C9 165°; C6-C8-C9-Cl10 -76° | 3.9
3: C1-N2-C3-C4 79°; N2-C3-C4-O5 -3°; C1-N2-C6-O7 -165°; N2-C6-C8-C9 -87°; C6-C8-C9-Cl10 -179° | 5.5
4: C1-N2-C3-C4 73°; N2-C3-C4-O5 -2°; C1-N2-C6-O7 -172°; N2-C6-C8-C9 -169°; C6-C8-C9-Cl10 76° | 6.7
5: C1-N2-C3-C4 -81°; N2-C3-C4-O5 142°; C1-N2-C6-O7 173°; N2-C6-C8-C9 -178°; C6-C8-C9-Cl10 -179° | 6.8

CN(CC=O)C(=O)CCN:

1: C1-N2-C3-C4 76°; N2-C3-C4-O5 -2°; C1-N2-C6-O7 -167°; N2-C6-C8-C9 176°; C6-C8-C9-N10 -67° | 0.0
2: C1-N2-C3-C4 -75°; N2-C3-C4-O5 2°; C1-N2-C6-O7 167°; N2-C6-C8-C9 -179°; C6-C8-C9-N10 -68° | 1.7
3: C1-N2-C3-C4 81°; N2-C3-C4-O5 6°; C1-N2-C6-O7 9°; N2-C6-C8-C9 -175°; C6-C8-C9-N10 67° | 5.6
4: C1-N2-C3-C4 83°; N2-C3-C4-O5 -141°; C1-N2-C6-O7 -175°; N2-C6-C8-C9 175°; C6-C8-C9-N10 -67° | 5.7
5: C1-N2-C3-C4 -77°; N2-C3-C4-O5 -5°; C1-N2-C6-O7 -9°; N2-C6-C8-C9 178°; C6-C8-C9-N10 69° | 8.0